Conformers, calculated (isolated molecules, atoms numbered as in the SMILES, hydrogens last, ±0.4 kJ/mol):

**CC(=O)NC[C@H](C)OC(=O)CCc1ccccc1**

| conformer | shape | energy above the lowest (kJ/mol) |
| --- | --- | --- |
| 1 | C1-C2-N4-C5 -175°; C2-N4-C5-C6 -99°; N4-C5-C6-C7 59°; C5-C6-O8-C9 -78°; C6-O8-C9-O10 -2° | 0.00 |
| 2 | C1-C2-N4-C5 168°; C2-N4-C5-C6 -99°; N4-C5-C6-C7 179°; C5-C6-O8-C9 -92°; C6-O8-C9-O10 -5° | 17.68 |
| 3 | C1-C2-N4-C5 174°; C2-N4-C5-C6 101°; N4-C5-C6-C7 -70°; C5-C6-O8-C9 -79°; C6-O8-C9-O10 -2° | 17.74 |
| 4 | C1-C2-N4-C5 177°; C2-N4-C5-C6 -102°; N4-C5-C6-C7 59°; C5-C6-O8-C9 -155°; C6-O8-C9-O10 3° | 18.02 |
| 5 | C1-C2-N4-C5 178°; C2-N4-C5-C6 -99°; N4-C5-C6-C7 57°; C5-C6-O8-C9 -82°; C6-O8-C9-O10 0° | 21.01 |

**CC(=O)NC[C@H](C)OC(=O)CCl**

| conformer | shape | energy above the lowest (kJ/mol) |
| --- | --- | --- |
| 1 | C1-C2-N4-C5 169°; C2-N4-C5-C6 -89°; N4-C5-C6-C7 -174°; C5-C6-O8-C9 -88°; C6-O8-C9-O10 -9° | 0.00 |
| 2 | C1-C2-N4-C5 179°; C2-N4-C5-C6 -101°; N4-C5-C6-C7 61°; C5-C6-O8-C9 -76°; C6-O8-C9-O10 -9° | 1.10 |
| 3 | C1-C2-N4-C5 170°; C2-N4-C5-C6 -86°; N4-C5-C6-C7 -171°; C5-C6-O8-C9 -90°; C6-O8-C9-O10 -5° | 3.46 |
| 4 | C1-C2-N4-C5 178°; C2-N4-C5-C6 -102°; N4-C5-C6-C7 60°; C5-C6-O8-C9 -154°; C6-O8-C9-O10 1° | 3.68 |
| 5 | C1-C2-N4-C5 -175°; C2-N4-C5-C6 81°; N4-C5-C6-C7 -177°; C5-C6-O8-C9 -159°; C6-O8-C9-O10 2° | 5.54 |

**CC(=O)NC[C@H](C)OC(=O)CF**

| conformer | shape | energy above the lowest (kJ/mol) |
| --- | --- | --- |
| 1 | C1-C2-N4-C5 178°; C2-N4-C5-C6 -101°; N4-C5-C6-C7 57°; C5-C6-O8-C9 -85°; C6-O8-C9-O10 -1° | 0.00 |
| 2 | C1-C2-N4-C5 -178°; C2-N4-C5-C6 -177°; N4-C5-C6-C7 -175°; C5-C6-O8-C9 -92°; C6-O8-C9-O10 4°; hydrogen bond N4-H···O10 2.10 Å | 0.08 |
| 3 | C1-C2-N4-C5 180°; C2-N4-C5-C6 -102°; N4-C5-C6-C7 58°; C5-C6-O8-C9 -155°; C6-O8-C9-O10 1° | 0.73 |
| 4 | C1-C2-N4-C5 175°; C2-N4-C5-C6 100°; N4-C5-C6-C7 -69°; C5-C6-O8-C9 -81°; C6-O8-C9-O10 1° | 1.90 |
| 5 | C1-C2-N4-C5 -178°; C2-N4-C5-C6 -81°; N4-C5-C6-C7 -65°; C5-C6-O8-C9 -156°; C6-O8-C9-O10 -1° | 5.61 |

**CC(=O)NC[C@H](C)OC(C)=O**

| conformer | shape | energy above the lowest (kJ/mol) |
| --- | --- | --- |
| 1 | C1-C2-N4-C5 -180°; C2-N4-C5-C6 -173°; N4-C5-C6-C7 -176°; C5-C6-O8-C9 -93°; C6-O8-C9-C10 -175°; hydrogen bond N4-H···O11 2.09 Å | 0.00 |
| 2 | C1-C2-N4-C5 168°; C2-N4-C5-C6 -92°; N4-C5-C6-C7 -176°; C5-C6-O8-C9 -90°; C6-O8-C9-C10 173° | 1.04 |
| 3 | C1-C2-N4-C5 -180°; C2-N4-C5-C6 92°; N4-C5-C6-C7 59°; C5-C6-O8-C9 -76°; C6-O8-C9-C10 171° | 1.18 |
| 4 | C1-C2-N4-C5 -173°; C2-N4-C5-C6 84°; N4-C5-C6-C7 -177°; C5-C6-O8-C9 -157°; C6-O8-C9-C10 180° | 2.01 |
| 5 | C1-C2-N4-C5 175°; C2-N4-C5-C6 -101°; N4-C5-C6-C7 59°; C5-C6-O8-C9 -156°; C6-O8-C9-C10 -179° | 2.12 |

**CC(=O)O[C@H](C)CB(O)O**

| conformer | shape | energy above the lowest (kJ/mol) |
| --- | --- | --- |
| 1 | C1-C2-O4-C5 179°; C2-O4-C5-C6 -76°; O4-C5-C7-B8 -55°; C5-C7-B8-O9 -143°; C7-B8-O9-H20 -177° | 0.00 |
| 2 | C1-C2-O4-C5 178°; C2-O4-C5-C6 -159°; O4-C5-C7-B8 -173°; C5-C7-B8-O9 -176°; C7-B8-O9-H20 0° | 4.52 |
| 3 | C1-C2-O4-C5 -179°; C2-O4-C5-C6 -82°; O4-C5-C7-B8 -58°; C5-C7-B8-O9 -41°; C7-B8-O9-H20 -179° | 5.31 |
| 4 | C1-C2-O4-C5 178°; C2-O4-C5-C6 -81°; O4-C5-C7-B8 -173°; C5-C7-B8-O9 -156°; C7-B8-O9-H20 -177° | 17.02 |

**CC(=O)O[C@H](C)CC(C)C**

| conformer | shape | energy above the lowest (kJ/mol) |
| --- | --- | --- |
| 1 | C1-C2-O4-C5 180°; C2-O4-C5-C6 -84°; O4-C5-C7-C8 -58°; C5-C7-C8-C9 -59° | 0.00 |
| 2 | C1-C2-O4-C5 -179°; C2-O4-C5-C6 -154°; O4-C5-C7-C8 179°; C5-C7-C8-C9 -179° | 2.77 |
| 3 | C1-C2-O4-C5 180°; C2-O4-C5-C6 -82°; O4-C5-C7-C8 -180°; C5-C7-C8-C9 -179° | 2.97 |
| 4 | C1-C2-O4-C5 -180°; C2-O4-C5-C6 -85°; O4-C5-C7-C8 -82°; C5-C7-C8-C9 -178° | 5.16 |
| 5 | C1-C2-O4-C5 -178°; C2-O4-C5-C6 -157°; O4-C5-C7-C8 71°; C5-C7-C8-C9 174° | 6.97 |